# Enthalpies of homolysis (calculated, isolated molecules, 298.15 K, ±0.5 kcal/mol)

## C#CCC(=N)OC

bond: radicals formed | enthalpy of homolysis (kcal/mol)
C-O: C#CCC(=N)[O] + methyl radical, [CH3] | 80.9
C-C: C#C[CH2] + CO[C]=N | 83.4
C-H: C#C[CH]C(=N)OC + hydrogen atom, [H] | 85.5
C-H: C#CCC(=N)O[CH2] + hydrogen atom, [H] | 99.3
C-O: C#CC[C]=N + methoxy radical, C[O] | 101.0
N-H: C#CCC(=[N])OC + hydrogen atom, [H] | 101.0
C-C: [C]#C + [CH2]C(=N)OC | 119.0
C-H: [C]#CCC(=N)OC + hydrogen atom, [H] | 133.7

## C#Cc1ccc(C)o1

C-H: C#Cc1ccc([CH2])o1 + hydrogen atom, [H] | 85.9
C-C: C#Cc1cc[c]o1 + methyl radical, [CH3] | 113.3
C-H: C#Cc1c[c]c(C)o1 + hydrogen atom, [H] | 120.0
C-H: C#Cc1[c]cc(C)o1 + hydrogen atom, [H] | 120.3
C-H: [C]#Cc1ccc(C)o1 + hydrogen atom, [H] | 123.2
C-C: [C]#C + Cc1cc[c]o1 | 146.9

## C=CN(C)CCC(=O)O

C-N: C=C[N]CCC(=O)O + methyl radical, [CH3] | 68.2
C-N: C=C[N]C + [CH2]CC(=O)O | 69.6
C-C: [CH2]N(C)C=C + [CH2]C(=O)O | 76.2
C-H: [CH2]N(C=C)CCC(=O)O + hydrogen atom, [H] | 90.9
C-H: C=CN(C)[CH]CC(=O)O + hydrogen atom, [H] | 91.3
C-C: [CH2]CN(C)C=C + O=[C]O | 92.9
C-H: C=CN(C)C[CH]C(=O)O + hydrogen atom, [H] | 94.3
C-N: vinyl radical, [CH]=C + C[N]CCC(=O)O | 94.9
C-H: C=[C]N(C)CCC(=O)O + hydrogen atom, [H] | 106.5
O-H: C=CN(C)CCC([O])=O + hydrogen atom, [H] | 106.5
C-O: C=CN(C)CC[C]=O + hydroxyl radical, [OH] | 109.2
C-H: [CH]=CN(C)CCC(=O)O + hydrogen atom, [H] | 112.7

## COC(=O)CC(=O)CO

C-H: COC(=O)CC(=O)[CH]O + hydrogen atom, [H] | 80.6
C-C: [CH2]C(=O)OC + O=[C]CO | 80.9
C-C: COC(=O)C[C]=O + [CH2]O | 83.2
C-C: CO[C]=O + [CH2]C(=O)CO | 85.8
C-O: [CH2]C(=O)CC(=O)OC + hydroxyl radical, [OH] | 89.7
C-O: methyl radical, [CH3] + [O]C(=O)CC(=O)CO | 89.8
C-H: COC(=O)[CH]C(=O)CO + hydrogen atom, [H] | 94.1
C-H: [CH2]OC(=O)CC(=O)CO + hydrogen atom, [H] | 100.3
C-O: methoxy radical, C[O] + O=[C]CC(=O)CO | 101.0
O-H: COC(=O)CC(=O)C[O] + hydrogen atom, [H] | 106.6